Conformers (computed, gas phase, atoms numbered as in the SMILES, hydrogens last, ±0.1 kcal/mol)

C=C(C)C(=O)C1CC1

conformer: shape | ΔE (kcal/mol)
1: C1-C2-C4-O5 176°; C2-C4-C6-C7 -151° | 0.00
2: C1-C2-C4-O5 0°; C2-C4-C6-C7 -149° | 1.70

18
C=C(C)C(=O)C1CC1 conformer 1, 0.00 kcal/mol
C 0.5692 -2.0929 0.1700
C -0.0185 -1.2405 -0.6779
C -0.5155 -1.6622 -2.0266
C -0.2048 0.2053 -0.3562
O -0.6765 0.9445 -1.2043
C 0.1832 0.7445 0.9725
C -0.6091 1.9343 1.4675
C 0.7772 2.1384 0.9740
H 0.9379 -1.7910 1.1376
H 0.7012 -3.1315 -0.1005
H -0.3340 -2.7224 -2.1865
H -0.0217 -1.0899 -2.8101
H -1.5815 -1.4620 -2.1216
H 0.5474 0.0600 1.7189
H -0.7920 1.9861 2.5292
H -1.4124 2.2543 0.8223
H 1.5597 2.3332 1.6903
H 0.8904 2.5920 0.0015

18
C=C(C)C(=O)C1CC1 conformer 2, 1.70 kcal/mol
C -0.0961 2.1137 -1.6597
C 0.0151 0.8600 -1.2101
C 0.2751 -0.3035 -2.1219
C -0.1314 0.6363 0.2688
O -0.3448 1.5643 1.0278
C -0.0051 -0.7478 0.7945
C -0.8237 -1.0742 2.0271
C 0.6422 -0.8862 2.1592
H -0.0007 2.3407 -2.7121
H -0.2854 2.9211 -0.9676
H -0.5316 -1.0357 -2.0739
H 0.3595 0.0391 -3.1507
H 1.1989 -0.8196 -1.8590
H 0.1630 -1.5456 0.0903
H -1.4553 -0.2740 2.3805
H -1.2255 -2.0731 2.0917
H 1.2641 -1.7536 2.3148
H 0.9820 0.0381 2.6004

C#C[C@@H]1CC[C@@H]2N[C@@H](C=O)N[C@@]23CCCC[C@@H]13

1: N7-C8-C9-O10 -13° | 0.00
2: N7-C8-C9-O10 118°; hydrogen bond N11-H···O10 2.17 Å | 1.68
3: N7-C8-C9-O10 130°; C2 on C3 axial; N7 on C6 equatorial; N11 on C12 axial; C13 on C12 equatorial; C16 on C17 axial; N11 on C12 equatorial; C6 on C12 axial; C3 on C17 equatorial | 2.34
4: N7-C8-C9-O10 -1°; hydrogen bond N7-H···O10 2.20 Å | 2.52
5: N7-C8-C9-O10 -135° | 2.84

C#C[C@@H]1CC[C@@H]2N[C@@H](C=O)N[C@@]23CCCC[C@H]13

1: N7-C8-C9-O10 -12° | 0.00
2: N7-C8-C9-O10 122°; C2 on C3 axial; N7 on C6 equatorial; N11 on C12 axial; C13 on C12 equatorial; C16 on C17 equatorial; N11 on C12 axial; C6 on C12 equatorial; C3 on C17 equatorial; hydrogen bond N11-H···O10 2.25 Å | 2.39
3: N7-C8-C9-O10 1°; hydrogen bond N7-H···O10 2.21 Å | 2.59
4: N7-C8-C9-O10 -121° | 3.18
5: N7-C8-C9-O10 -124° | 5.41

C#C[C@@H]1CC[C@@H]2N[C@H](C=O)N[C@@]23CCCC[C@@H]13

1: N7-C8-C9-O10 -102° | 0.00
2: N7-C8-C9-O10 -24° | 0.38
3: N7-C8-C9-O10 -125°; hydrogen bond N11-H···O10 2.24 Å | 0.61
4: N7-C8-C9-O10 136° | 0.71

CCO[C@H]1CC[C@@H](N[C@@H]2CCC[C@@H]2Sc2ccoc2)CC1

1: C1-C2-O3-C4 173°; C2-O3-C4-C5 71°; C6-C7-N8-C9 -174°; C7-N8-C9-C10 -174°; C12-C13-S14-C15 59°; O3 on C4 equatorial; N8 on C7 axial | 0.00
2: C1-C2-O3-C4 -178°; C2-O3-C4-C5 -59°; C6-C7-N8-C9 -49°; C7-N8-C9-C10 -67°; C12-C13-S14-C15 179°; O3 on C4 equatorial; N8 on C7 axial | 0.01
3: C1-C2-O3-C4 174°; C2-O3-C4-C5 73°; C6-C7-N8-C9 -65°; C7-N8-C9-C10 -53°; C12-C13-S14-C15 77°; O3 on C4 equatorial; N8 on C7 axial | 1.01
4: C1-C2-O3-C4 168°; C2-O3-C4-C5 65°; C6-C7-N8-C9 -82°; C7-N8-C9-C10 -169°; C12-C13-S14-C15 79°; O3 on C4 axial; N8 on C7 equatorial | 1.43
5: C1-C2-O3-C4 -177°; C2-O3-C4-C5 159°; C6-C7-N8-C9 -177°; C7-N8-C9-C10 176°; C12-C13-S14-C15 70° | 3.70

CCO[C@H]1CC[C@H](N[C@@H]2CCC[C@@H]2Sc2ccoc2)CC1

1: C1-C2-O3-C4 -73°; C2-O3-C4-C5 115°; C6-C7-N8-C9 67°; C7-N8-C9-C10 174°; C12-C13-S14-C15 72°; O3 on C4 equatorial; N8 on C7 equatorial | 0.00
2: C1-C2-O3-C4 -176°; C2-O3-C4-C5 164°; C6-C7-N8-C9 171°; C7-N8-C9-C10 -53°; C12-C13-S14-C15 71°; O3 on C4 axial; N8 on C7 axial | 0.04
3: C1-C2-O3-C4 -85°; C2-O3-C4-C5 153°; C6-C7-N8-C9 175°; C7-N8-C9-C10 -64°; C12-C13-S14-C15 57°; O3 on C4 equatorial; N8 on C7 equatorial | 1.73
4: C1-C2-O3-C4 85°; C2-O3-C4-C5 85°; C6-C7-N8-C9 68°; C7-N8-C9-C10 -103°; C12-C13-S14-C15 -43°; O3 on C4 equatorial; N8 on C7 equatorial | 2.14
5: C1-C2-O3-C4 -73°; C2-O3-C4-C5 115°; C6-C7-N8-C9 176°; C7-N8-C9-C10 -51°; C12-C13-S14-C15 77°; O3 on C4 axial; N8 on C7 axial | 2.88